Conformers of CS(=O)(=O)c1ncc(C=O)cn1, calculated (isolated molecules, atoms numbered as in the SMILES, hydrogens last, machine-learned potential, ±0.1 kcal/mol):

conformer  shape                              energy above the lowest (kcal/mol)
1          C1-S2-C5-N6 0°; C7-C8-C9-O10 0°    0.00
2          C1-S2-C5-N6 95°; C7-C8-C9-O10 -1°  2.44